## Conformers, computed (isolated molecules, atoms numbered as in the SMILES, hydrogens last, ±0.1 kcal/mol)

### C[Si](C)(CCO)[C@@H]1CCCC[C@@H]1NCc1cncnn1

conformer: shape, ΔE (kcal/mol)
- 1: C1-Si2-C4-C5 -9°; Si2-C4-C5-O6 -178°; C4-C5-O6-H31 70°; C1-Si2-C7-C8 172°; C11-C12-N13-C14 56°; Si2 on C7 equatorial; N13 on C12 axial, 0.00
- 2: C1-Si2-C4-C5 -177°; Si2-C4-C5-O6 79°; C4-C5-O6-H31 177°; C1-Si2-C7-C8 -177°; C11-C12-N13-C14 46°; Si2 on C7 equatorial; N13 on C12 axial; hydrogen bond N13-H···O6 2.15 Å, 0.37
- 3: C1-Si2-C4-C5 171°; Si2-C4-C5-O6 -64°; C4-C5-O6-H31 179°; C1-Si2-C7-C8 -56°; C11-C12-N13-C14 55°; Si2 on C7 equatorial; N13 on C12 axial; hydrogen bond O6-H···N17 2.30 Å, 0.50
- 4: C1-Si2-C4-C5 -61°; Si2-C4-C5-O6 171°; C4-C5-O6-H31 171°; C1-Si2-C7-C8 157°; C11-C12-N13-C14 67°; Si2 on C7 equatorial; N13 on C12 axial, 1.11
- 5: C1-Si2-C4-C5 40°; Si2-C4-C5-O6 53°; C4-C5-O6-H31 65°; C1-Si2-C7-C8 -78°; C11-C12-N13-C14 60°; Si2 on C7 equatorial; N13 on C12 axial, 1.15

### C[Si](C)(CCO)[C@@H]1CCCC[C@H]1NCc1cncnn1

- 1: C1-Si2-C4-C5 44°; Si2-C4-C5-O6 52°; C4-C5-O6-H31 71°; C1-Si2-C7-C8 -154°; C11-C12-N13-C14 -60°; Si2 on C7 equatorial; N13 on C12 equatorial, 0.00
- 2: C1-Si2-C4-C5 -38°; Si2-C4-C5-O6 71°; C4-C5-O6-H31 -70°; C1-Si2-C7-C8 84°; C11-C12-N13-C14 -69°; Si2 on C7 equatorial; N13 on C12 equatorial, 0.17
- 3: C1-Si2-C4-C5 -79°; Si2-C4-C5-O6 50°; C4-C5-O6-H31 172°; C1-Si2-C7-C8 -50°; C11-C12-N13-C14 -161°; Si2 on C7 axial; N13 on C12 axial, 2.64
- 4: C1-Si2-C4-C5 -50°; Si2-C4-C5-O6 -173°; C4-C5-O6-H31 -57°; C1-Si2-C7-C8 -157°; C11-C12-N13-C14 69°; Si2 on C7 equatorial; N13 on C12 equatorial, 2.69
- 5: C1-Si2-C4-C5 175°; Si2-C4-C5-O6 -173°; C4-C5-O6-H31 -56°; C1-Si2-C7-C8 48°; C11-C12-N13-C14 -178°; Si2 on C7 axial; N13 on C12 axial, 2.79

### C[Si](C)(CCO)N1[C@@H](Cl)CCN[C@@H]1CNC(=O)c1ccc[nH]1

- 1: C1-Si2-C4-C5 -164°; Si2-C4-C5-O6 -55°; C4-C5-O6-H33 -67°; C1-Si2-N7-C8 -103°; N12-C13-C14-N15 63°; Si2 on N7 equatorial; Cl9 on C8 axial; C14 on C13 equatorial, 0.00
- 2: C1-Si2-C4-C5 157°; Si2-C4-C5-O6 -176°; C4-C5-O6-H33 -179°; C1-Si2-N7-C8 142°; N12-C13-C14-N15 58°; Si2 on N7 equatorial; Cl9 on C8 axial; C14 on C13 equatorial, 1.22
- 3: C1-Si2-C4-C5 -40°; Si2-C4-C5-O6 64°; C4-C5-O6-H33 176°; C1-Si2-N7-C8 -93°; N12-C13-C14-N15 58°, 2.39
- 4: C1-Si2-C4-C5 156°; Si2-C4-C5-O6 -169°; C4-C5-O6-H33 -63°; C1-Si2-N7-C8 141°; N12-C13-C14-N15 51°; Si2 on N7 equatorial; Cl9 on C8 axial; C14 on C13 equatorial, 4.01
- 5: C1-Si2-C4-C5 -178°; Si2-C4-C5-O6 56°; C4-C5-O6-H33 44°; C1-Si2-N7-C8 45°; N12-C13-C14-N15 -173°, 4.17

### C[Si](C)(CCO)N1[C@H](CNC(=O)c2ccc[nH]2)NCC[C@@H]1Cl

- 1: C1-Si2-C4-C5 56°; Si2-C4-C5-O6 61°; C4-C5-O6-H33 -48°; C1-Si2-N7-C8 -174°; N7-C8-C9-N10 161°; Si2 on N7 equatorial; C9 on C8 axial; Cl22 on C21 axial, 0.00
- 2: C1-Si2-C4-C5 -82°; Si2-C4-C5-O6 53°; C4-C5-O6-H33 178°; C1-Si2-N7-C8 175°; N7-C8-C9-N10 47°; Si2 on N7 equatorial; C9 on C8 axial; Cl22 on C21 axial, 3.41
- 3: C1-Si2-C4-C5 -52°; Si2-C4-C5-O6 -179°; C4-C5-O6-H33 91°; C1-Si2-N7-C8 -157°; N7-C8-C9-N10 -58°, 3.73
- 4: C1-Si2-C4-C5 70°; Si2-C4-C5-O6 -173°; C4-C5-O6-H33 -174°; C1-Si2-N7-C8 179°; N7-C8-C9-N10 47°; Si2 on N7 equatorial; C9 on C8 axial; Cl22 on C21 axial, 3.88
- 5: C1-Si2-C4-C5 -72°; Si2-C4-C5-O6 172°; C4-C5-O6-H33 52°; C1-Si2-N7-C8 170°; N7-C8-C9-N10 165°; Si2 on N7 equatorial; C9 on C8 axial; Cl22 on C21 axial, 6.65

### C[Si](C)(CCO)c1cncnc1

- 1: C1-Si2-C4-C5 79°; Si2-C4-C5-O6 -54°; C4-C5-O6-H23 -176°; C1-Si2-C7-C8 -42°, 0.00
- 2: C1-Si2-C4-C5 -162°; Si2-C4-C5-O6 -53°; C4-C5-O6-H23 -67°; C1-Si2-C7-C8 -171°, 0.52
- 3: C1-Si2-C4-C5 -152°; Si2-C4-C5-O6 -57°; C4-C5-O6-H23 -179°; C1-Si2-C7-C8 -138°, 0.82
- 4: C1-Si2-C4-C5 43°; Si2-C4-C5-O6 52°; C4-C5-O6-H23 177°; C1-Si2-C7-C8 10°, 0.86
- 5: C1-Si2-C4-C5 60°; Si2-C4-C5-O6 175°; C4-C5-O6-H23 56°; C1-Si2-C7-C8 1°, 1.67

### C[Si](C)(CCO)c1n[nH]c(N)n1

- 1: C1-Si2-C4-C5 -55°; Si2-C4-C5-O6 -76°; C4-C5-O6-H23 60°; C1-Si2-C7-N8 -104°; N9-C10-N11-H25 -40°; hydrogen bond O6-H···N12 1.92 Å, 0.00
- 2: C1-Si2-C4-C5 174°; Si2-C4-C5-O6 -84°; C4-C5-O6-H23 57°; C1-Si2-C7-N8 -134°; N9-C10-N11-H25 -170°; hydrogen bond O6-H···N8 1.92 Å, 0.94
- 3: C1-Si2-C4-C5 -63°; Si2-C4-C5-O6 -83°; C4-C5-O6-H23 57°; C1-Si2-C7-N8 105°; N9-C10-N11-H25 170°; hydrogen bond O6-H···N8 1.92 Å, 0.95